## Bond dissociation enthalpy by substituent, calculated (gas phase, 298.15 K, machine-learned potential, ±2 kJ/mol)

substituent: molecule; product; bond dissociation enthalpy (kJ/mol)
tert-butyl: CC(C)(C)c1ccc2c(O)c[nH]c2c1; CC(C)(C)c1[c]c2[nH]cc(O)c2cc1 + [H]; 470
carbamoyl: NC(=O)c1ccc2c(O)c[nH]c2c1; NC(=O)c1[c]c2[nH]cc(O)c2cc1 + [H]; 471
dimethylamino: CN(C)c1ccc2c(O)c[nH]c2c1; CN(C)c1[c]c2[nH]cc(O)c2cc1 + [H]; 471
acetyl: CC(=O)c1ccc2c(O)c[nH]c2c1; CC(=O)c1[c]c2[nH]cc(O)c2cc1 + [H]; 473
isopropyl: CC(C)c1ccc2c(O)c[nH]c2c1; CC(C)c1[c]c2[nH]cc(O)c2cc1 + [H]; 474
methylthio: CSc1ccc2c(O)c[nH]c2c1; CSc1[c]c2[nH]cc(O)c2cc1 + [H]; 474
cyclopropyl: Oc1c[nH]c2cc(C3CC3)ccc12; Oc1c[nH]c2[c]c(C3CC3)ccc12 + [H]; 474
aminomethyl: NCc1ccc2c(O)c[nH]c2c1; NCc1[c]c2[nH]cc(O)c2cc1 + [H]; 475
ethyl: CCc1ccc2c(O)c[nH]c2c1; CCc1[c]c2[nH]cc(O)c2cc1 + [H]; 475
H: Oc1c[nH]c2ccccc12; Oc1c[nH]c2[c]cccc12 + [H]; 475
methyl: Cc1ccc2c(O)c[nH]c2c1; Cc1[c]c2[nH]cc(O)c2cc1 + [H]; 475
phenyl: Oc1c[nH]c2cc(-c3ccccc3)ccc12; Oc1c[nH]c2[c]c(-c3ccccc3)ccc12 + [H]; 475
benzyl: Oc1c[nH]c2cc(Cc3ccccc3)ccc12; Oc1c[nH]c2[c]c(Cc3ccccc3)ccc12 + [H]; 475
methoxy: COc1ccc2c(O)c[nH]c2c1; COc1[c]c2[nH]cc(O)c2cc1 + [H]; 476
mercapto: Oc1c[nH]c2cc(S)ccc12; Oc1c[nH]c2[c]c(S)ccc12 + [H]; 477
vinyl: C=Cc1ccc2c(O)c[nH]c2c1; C=Cc1[c]c2[nH]cc(O)c2cc1 + [H]; 477
acetoxy: CC(=O)Oc1ccc2c(O)c[nH]c2c1; CC(=O)Oc1[c]c2[nH]cc(O)c2cc1 + [H]; 477
hydroxymethyl: OCc1ccc2c(O)c[nH]c2c1; OCc1[c]c2[nH]cc(O)c2cc1 + [H]; 477
acetamido: CC(=O)Nc1ccc2c(O)c[nH]c2c1; CC(=O)Nc1[c]c2[nH]cc(O)c2cc1 + [H]; 478
amino: Nc1ccc2c(O)c[nH]c2c1; Nc1[c]c2[nH]cc(O)c2cc1 + [H]; 479
formyl: O=Cc1ccc2c(O)c[nH]c2c1; O=Cc1[c]c2[nH]cc(O)c2cc1 + [H]; 479
methoxycarbonyl: COC(=O)c1ccc2c(O)c[nH]c2c1; COC(=O)c1[c]c2[nH]cc(O)c2cc1 + [H]; 480
hydroxy: Oc1ccc2c(O)c[nH]c2c1; Oc1[c]c2[nH]cc(O)c2cc1 + [H]; 480
carboxy: O=C(O)c1ccc2c(O)c[nH]c2c1; O=C(O)c1[c]c2[nH]cc(O)c2cc1 + [H]; 480
bromo: Oc1c[nH]c2cc(Br)ccc12; Oc1c[nH]c2[c]c(Br)ccc12 + [H]; 481
ethynyl: C#Cc1ccc2c(O)c[nH]c2c1; C#Cc1[c]c2[nH]cc(O)c2cc1 + [H]; 481
trifluoromethyl: Oc1c[nH]c2cc(C(F)(F)F)ccc12; Oc1c[nH]c2[c]c(C(F)(F)F)ccc12 + [H]; 482
cyano: N#Cc1ccc2c(O)c[nH]c2c1; N#Cc1[c]c2[nH]cc(O)c2cc1 + [H]; 483
chloro: Oc1c[nH]c2cc(Cl)ccc12; Oc1c[nH]c2[c]c(Cl)ccc12 + [H]; 483
methylsulfonyl: CS(=O)(=O)c1ccc2c(O)c[nH]c2c1; CS(=O)(=O)c1[c]c2[nH]cc(O)c2cc1 + [H]; 484
fluoro: Oc1c[nH]c2cc(F)ccc12; Oc1c[nH]c2[c]c(F)ccc12 + [H]; 487
nitro: O=[N+]([O-])c1ccc2c(O)c[nH]c2c1; O=[N+]([O-])c1[c]c2[nH]cc(O)c2cc1 + [H]; 487